Calculated geometry of CP(C)/C(O)=C/C(=O)Cc1ccccc1, C12H15O2P (gas phase, Å, at the energy minimum)

30
CP(C)/C(O)=C/C(=O)Cc1ccccc1 C12H15O2P
C 2.460 0.078 -3.426
C -0.503 -1.434 2.144
H 0.520 -1.679 2.402
H 3.025 1.502 0.167
P 1.241 1.323 -2.847
H 2.342 -0.878 -2.916
H -0.412 1.951 2.494
C -0.900 -0.096 2.112
H -0.292 0.877 -0.294
O 2.330 1.354 1.646
C -3.124 -0.808 1.476
C -2.719 -2.136 1.509
C 0.100 0.991 2.401
H 2.331 -0.064 -4.498
H -3.421 -2.925 1.278
C -1.404 -2.447 1.845
H -1.083 -3.479 1.876
H -4.144 -0.558 1.220
O 2.934 1.493 -0.823
H 3.461 0.461 -3.245
C -0.298 0.327 -2.872
H -0.205 -0.601 -2.308
C 1.646 1.262 -1.066
C 0.739 1.082 -0.062
H -1.131 0.908 -2.480
C 1.153 1.150 1.319
H -2.537 1.239 1.751
C -2.218 0.205 1.776
H -0.522 0.093 -3.913
H 0.632 0.809 3.334

Rotational constants (GHz): 0.803, 0.313, 0.257